**Computed reaction thermochemistry (gas phase, 298.15 K, ±3 kJ/mol)**

reaction	ΔH (kJ/mol)	ΔG (kJ/mol)
OCC1CC(F)CCN1 + ClCl = OCC1(Cl)CC(F)CCN1 + Cl	-152.4	-148.7